**Calculated conformers of C=C/C=C(\[SiH3])C(=O)c1ccc(C)cc1 (gas phase, atoms numbered as in the SMILES, hydrogens last, ±0.004 eV)**

conformer	shape	energy above the lowest (eV)
1	C1-C2-C3-C4 178°; C3-C4-C6-O7 150°; C4-C6-C8-C9 -33°	0.000
2	C1-C2-C3-C4 178°; C3-C4-C6-O7 149°; C4-C6-C8-C9 -33°	0.001
3	C1-C2-C3-C4 -178°; C3-C4-C6-O7 40°; C4-C6-C8-C9 -157°	0.074
4	C1-C2-C3-C4 -178°; C3-C4-C6-O7 40°; C4-C6-C8-C9 -157°	0.075
5	C1-C2-C3-C4 39°; C3-C4-C6-O7 143°; C4-C6-C8-C9 -30°	0.153